**Calculated geometry (gas phase, Å, at the energy minimum)**

29
C13H12N4
C 2.4366 -0.2862 2.1743
C -1.8759 0.5504 1.5392
H 0.8412 -2.4912 1.8703
H 2.7216 -0.4097 3.2181
C 0.9190 -0.3402 2.0522
H 2.2463 -0.4286 -0.3640
C -0.9615 0.3783 0.4732
H 0.5107 0.4156 2.7276
H -1.5706 0.3796 2.5619
H 1.7556 0.1121 -4.8295
N 1.5723 -0.0242 -2.7969
N -3.6209 1.1610 0.1689
H -2.0238 1.0167 -3.5268
N -3.1321 0.9177 1.4052
C -2.8260 1.0287 -0.8703
H 0.6935 -1.9078 3.5309
H 2.8364 0.6630 1.8207
N -0.1831 0.5869 -4.3021
C -1.4715 0.6363 -0.8024
H -3.2935 1.2477 -1.8206
C 1.2082 -0.1402 -0.4389
C -0.6191 0.4998 -1.9526
C 0.7159 0.1151 -1.7565
H -0.6778 -1.7916 2.4244
H 2.9093 -1.0904 1.6104
C 0.4150 -0.0257 0.6620
C 1.0791 0.2184 -3.9924
C 0.4057 -1.7134 2.4981
C -1.0107 0.7219 -3.2843

Structure: CC(C)c1cc2ncncc2c2cnncc12

22
C8H11ClO2
C 1.2349 2.2654 -1.9295
H -0.8684 0.8410 2.0150
C -0.4724 -0.8638 0.5722
H 0.4703 -0.2420 2.4400
O 1.2745 0.4069 -0.5478
H -1.2903 -1.7056 3.4424
H 1.9448 2.6974 -1.2412
C 0.8334 -0.9140 -0.1729
C -0.9395 -2.1703 1.2531
H 0.7568 -1.5301 -1.0677
O -0.0720 0.3127 -2.3545
C -1.4401 -1.3155 2.4389
C 0.7994 2.9117 -3.0080
C 0.7242 0.9029 -1.6657
H 1.6273 -1.2915 0.4689
H -1.2547 -0.4694 -0.0759
H 0.0900 2.4724 -3.6929
H -1.6577 -2.7906 0.7231
C -0.5065 -0.1825 1.9582
Cl 1.3177 4.4931 -3.4149
H -0.0846 -2.7829 1.5439
H -2.4871 -1.0453 2.3150

Structure: O=C(/C=C/Cl)OCC1CCC1